Conformers, computed (gas phase, atoms numbered as in the SMILES, hydrogens last, ±0.1 kcal/mol)

CC(=O)C[C@@H]1C[C@H]1/C=C/OC(C)=O:

{"conformer": "1", "shape": "C1-C2-C4-C5 -180°; C2-C4-C5-C6 153°; C6-C7-C8-C9 -26°; C8-C9-O10-C11 -176°; C9-O10-C11-C12 -180°", "delta_e_kcal_per_mol": 0.00}
{"conformer": "2", "shape": "C1-C2-C4-C5 178°; C2-C4-C5-C6 157°; C6-C7-C8-C9 103°; C8-C9-O10-C11 169°; C9-O10-C11-C12 178°", "delta_e_kcal_per_mol": 0.18}
{"conformer": "3", "shape": "C1-C2-C4-C5 50°; C2-C4-C5-C6 146°; C6-C7-C8-C9 93°; C8-C9-O10-C11 -180°; C9-O10-C11-C12 180°", "delta_e_kcal_per_mol": 0.55}
{"conformer": "4", "shape": "C1-C2-C4-C5 57°; C2-C4-C5-C6 145°; C6-C7-C8-C9 94°; C8-C9-O10-C11 -177°; C9-O10-C11-C12 180°", "delta_e_kcal_per_mol": 0.59}
{"conformer": "5", "shape": "C1-C2-C4-C5 -53°; C2-C4-C5-C6 -75°; C6-C7-C8-C9 -22°; C8-C9-O10-C11 -177°; C9-O10-C11-C12 -180°", "delta_e_kcal_per_mol": 0.71}

CC(=O)C[C@@H]1C[C@@H]1/C=C\OC(F)(F)F:

{"conformer": "1", "shape": "C1-C2-C4-C5 -161°; C2-C4-C5-C6 151°; C6-C7-C8-C9 -171°; C8-C9-O10-C11 159°; C9-O10-C11-F12 -178°", "delta_e_kcal_per_mol": 0.00}
{"conformer": "2", "shape": "C1-C2-C4-C5 173°; C2-C4-C5-C6 151°; C6-C7-C8-C9 33°; C8-C9-O10-C11 -173°; C9-O10-C11-F12 60°", "delta_e_kcal_per_mol": 0.16}
{"conformer": "3", "shape": "C1-C2-C4-C5 176°; C2-C4-C5-C6 150°; C6-C7-C8-C9 34°; C8-C9-O10-C11 -164°; C9-O10-C11-F12 60°", "delta_e_kcal_per_mol": 0.17}
{"conformer": "4", "shape": "C1-C2-C4-C5 170°; C2-C4-C5-C6 151°; C6-C7-C8-C9 36°; C8-C9-O10-C11 176°; C9-O10-C11-F12 60°", "delta_e_kcal_per_mol": 0.20}